# Computed vibrations (isolated molecules, harmonic)

## C=C[C@@H]1CCc2cc([C@@H](C)[C@@H]3NCO[C@@H]3S(N)(=O)=O)ccc2C1, C17H24N2O3S

Vibrational wavenumbers, cm⁻¹: 18, 27, 51, 57, 66, 76, 110, 131, 138, 143, 165, 194, 204, 221, 229, 246, 258, 264, 296, 302, 329, 336, 368, 375, 393, 440, 445, 452, 464, 474, 512, 531, 559, 585, 594, 622, 637, 680, 707, 730, 735, 742, 787, 825, 831, 845, 875, 885, 898, 901, 910, 922, 935, 942, 950, 976, 980, 1000, 1020, 1021, 1032, 1054, 1067, 1081, 1092, 1110, 1122, 1142, 1147, 1160, 1168, 1169, 1179, 1191, 1197, 1220, 1226, 1238, 1248, 1266, 1271, 1281, 1287, 1311, 1316, 1323, 1334, 1340, 1347, 1353, 1373, 1378, 1395, 1396, 1407, 1413, 1420, 1461, 1466, 1480, 1485, 1499, 1500, 1502, 1510, 1537, 1544, 1596, 1623, 1660, 1693, 3004, 3013, 3015, 3023, 3025, 3041, 3056, 3066, 3067, 3070, 3084, 3092, 3117, 3127, 3136, 3142, 3143, 3144, 3166, 3203, 3235, 3500, 3530, 3644
Zero-point energy: 1045 kJ/mol
Entropy at 298.15 K (vibrations below 60 cm^-1 counted as 60): 641.9 J/(mol K)
Rotational constants (GHz): 0.503, 0.114, 0.108

## C=C[C@@H]1CCc2cc([C@@H](C)[C@H]3NCO[C@@H]3S(N)(=O)=O)ccc2C1, C17H24N2O3S

Vibrational wavenumbers, cm⁻¹: 19, 26, 36, 49, 71, 82, 91, 132, 140, 150, 171, 184, 203, 216, 228, 239, 254, 270, 294, 307, 338, 346, 371, 379, 414, 445, 447, 452, 478, 495, 527, 547, 568, 586, 600, 622, 653, 657, 685, 714, 728, 750, 778, 828, 840, 850, 882, 892, 908, 910, 916, 933, 936, 942, 964, 980, 984, 998, 1014, 1019, 1027, 1060, 1063, 1085, 1089, 1098, 1116, 1125, 1145, 1154, 1159, 1169, 1181, 1198, 1200, 1220, 1236, 1242, 1250, 1262, 1278, 1291, 1311, 1315, 1324, 1333, 1342, 1345, 1354, 1367, 1376, 1377, 1389, 1400, 1413, 1417, 1418, 1458, 1464, 1482, 1487, 1491, 1501, 1502, 1512, 1534, 1543, 1594, 1619, 1660, 1690, 2986, 3015, 3018, 3027, 3046, 3046, 3055, 3069, 3069, 3070, 3072, 3081, 3122, 3131, 3136, 3141, 3155, 3157, 3163, 3184, 3242, 3480, 3531, 3647
Zero-point energy: 1046 kJ/mol
Entropy at 298.15 K (vibrations below 60 cm^-1 counted as 60): 640.6 J/(mol K)
Rotational constants (GHz): 0.459, 0.119, 0.109